Geometry of CC(=O)O[C@H](C=O)C[C@H]1CO1, C7H10O4 (computed, isolated molecules, Å, at the energy minimum):

21
CC(=O)O[C@H](C=O)C[C@H]1CO1 C7H10O4
C 1.910 2.446 -1.242
C 0.879 2.012 -0.250
O 0.211 2.734 0.439
O 0.786 0.660 -0.208
C -0.072 0.155 0.805
C 0.546 0.341 2.174
O 1.666 0.735 2.361
C -0.291 -1.323 0.521
C -1.067 -1.518 -0.748
C -2.095 -2.547 -0.864
O -2.452 -1.175 -0.666
H 1.842 1.853 -2.151
H 2.894 2.284 -0.806
H 1.780 3.500 -1.459
H -1.028 0.684 0.789
H -0.115 0.055 3.012
H -0.848 -1.765 1.349
H 0.678 -1.821 0.453
H -0.584 -1.171 -1.654
H -2.347 -2.946 -1.837
H -2.291 -3.194 -0.018

Rotational constants (GHz): 1.761, 0.674, 0.561